# Conformers, calculated (isolated molecules, atoms numbered as in the SMILES, hydrogens last, from a machine-learned potential, ±0.1 kcal/mol)

## C[C@@H](B(O)O)[C@H]1CS[C@@H]([P@@](C)[C@H](F)S(N)(=O)=O)C1

conformer: shape | energy above the lowest (kcal/mol)
- 1: C1-C2-B3-O4 -141°; C2-B3-O4-H23 -180°; C2-B3-O5-H24 4°; C1-C2-C6-C7 178°; S8-C9-P10-C11 -55°; hydrogen bond O5-H···O17 1.99 Å | 0.00
- 2: C1-C2-B3-O4 93°; C2-B3-O4-H23 -176°; C2-B3-O5-H24 176°; C1-C2-C6-C7 57°; S8-C9-P10-C11 -165° | 4.40
- 3: C1-C2-B3-O4 93°; C2-B3-O4-H23 -176°; C2-B3-O5-H24 -3°; C1-C2-C6-C7 57°; S8-C9-P10-C11 -59° | 5.31
- 4: C1-C2-B3-O4 -84°; C2-B3-O4-H23 176°; C2-B3-O5-H24 -176°; C1-C2-C6-C7 57°; S8-C9-P10-C11 -166° | 6.29
- 5: C1-C2-B3-O4 95°; C2-B3-O4-H23 -177°; C2-B3-O5-H24 177°; C1-C2-C6-C7 57°; S8-C9-P10-C11 -58° | 6.45

## S[C@@H]1CCCc2nc(CCCc3ccccc3)ccc21

- 1: H21-S1-C2-C3 81°; N7-C8-C9-C10 54°; C8-C9-C10-C11 60°; C9-C10-C11-C12 59°; C10-C11-C12-C13 -114° | 0.00
- 2: H21-S1-C2-C3 -64°; N7-C8-C9-C10 -102°; C8-C9-C10-C11 65°; C9-C10-C11-C12 70°; C10-C11-C12-C13 86° | 0.21
- 3: H21-S1-C2-C3 -65°; N7-C8-C9-C10 97°; C8-C9-C10-C11 -67°; C9-C10-C11-C12 -69°; C10-C11-C12-C13 95° | 0.22
- 4: H21-S1-C2-C3 -64°; N7-C8-C9-C10 83°; C8-C9-C10-C11 -177°; C9-C10-C11-C12 -62°; C10-C11-C12-C13 105° | 0.76
- 5: H21-S1-C2-C3 81°; N7-C8-C9-C10 -85°; C8-C9-C10-C11 178°; C9-C10-C11-C12 61°; C10-C11-C12-C13 73° | 0.80